## Computed bonds broken and formed (isolated molecules, 298.15 K, bond dissociation enthalpies in kJ/mol, machine-learned potential, ±2 kJ/mol)

CSC(C)CCN + hydrogen fluoride, F → CC(F)CCN + methanethiol, CS: ΔH 28 kJ/mol
  broken: C-S in CSC(C)CCN 301, F-H in hydrogen fluoride, F 570
  formed: C-F in CC(F)CCN 483, S-H in methanethiol, CS 360

CSC(C)CCO + chlorine, ClCl → OCCCl + CSC(C)Cl: ΔH -96 kJ/mol
  broken: C-C in CSC(C)CCO 349, Cl-Cl in chlorine, ClCl 242
  formed: C-Cl in OCCCl 360, C-Cl in CSC(C)Cl 327